## Geometry (calculated, gas phase, Å, at the energy minimum)

18
C5H8ClF2NO
O -1.1571 0.4409 1.6285
C 2.7495 0.6465 -0.1112
F 2.9858 0.4558 1.2111
H -3.6277 -0.3383 1.1835
H 1.1165 -1.5179 -0.6638
F 3.3660 -0.3605 -0.7769
H -1.1341 -1.1182 -1.0883
C 1.2542 0.6040 -0.3449
H 0.7844 1.3634 0.2748
H -3.3020 -0.8619 -0.4832
H -3.3258 0.8607 -0.0672
Cl 0.9479 1.0503 -2.0448
H 3.2020 1.5875 -0.4165
C 0.6620 -0.7620 -0.0290
C -3.0537 -0.1328 0.2845
H 0.8904 -0.9871 1.0118
N -0.7682 -0.8014 -0.2100
C -1.5902 -0.1289 0.6417

Structure: CC(=O)NC[C@H](Cl)C(F)F